# Acidities of C=C=CC[N+](=O)[O-], computed (gas phase, 298.15 K, from a machine-learned potential, ±0.4 kcal/mol)

ion formed,atom,deprotonation enthalpy (kcal/mol)
C=C=C[CH-][N+](=O)[O-],C,343.1